Isomers (computed, gas phase, 298.15 K)

**C11H22FN3O2S (±0.8 kcal/mol)**

isomer	enthalpy above the lowest of these (kcal/mol)
C[C@]1(F)CC[C@@H](NN)[C@H]2CNCC[C@]21S(C)(=O)=O	21.4
NC[C@]12CCCNC[C@@]1(S(N)(=O)=O)CCC[C@@H]2F	0.0

**C14H26BrFO (±0.3 kcal/mol)**

isomer	enthalpy above the lowest of these (kcal/mol)
CC(C)[C@]1(Br)[C@H](OCC(C)(C)C)C[C@@H](F)[C@H]1C	1.6
CC(C)[C@]1(Br)[C@@H](OCC(C)(C)C)C[C@H](F)[C@H]1C	0.9
CC(C)[C@]1(Br)[C@H](OCC(C)(C)C)C[C@@H](F)[C@@H]1C	0.8
CC(C)[C@]1(Br)[C@H](OCC(C)(C)C)C[C@H](F)[C@H]1C	0.0

**C6H11NS2 (±0.4 kcal/mol)**

isomer	enthalpy above the lowest of these (kcal/mol)
CC#CCSSCCN	36.4
NC[C@]12CC[C@H]1SCS2	14.8
C1CN[C@H]2SCS[C@H]2C1	0.8
CCCSSCCC#N	0.0